Conformers of CC(C)c1coc(C(C)C)n1, computed (gas phase, atoms numbered as in the SMILES, hydrogens last, ±0.1 kcal/mol):

conformer	shape	relative energy (kcal/mol)
1	C1-C2-C4-C5 116°; O6-C7-C8-C9 164°	0.00
2	C1-C2-C4-C5 5°; O6-C7-C8-C9 72°	0.15
3	C1-C2-C4-C5 -118°; O6-C7-C8-C9 62°	0.19
4	C1-C2-C4-C5 -4°; O6-C7-C8-C9 122°	0.37